# Calculated conformers (gas phase, atoms numbered as in the SMILES, hydrogens last, machine-learned potential, ±0.4 kJ/mol)

## CO[C@@]1(C)CN[C@@H]2[C@@H](C)[C@](OCn3ccnc3)(OC(F)(F)F)C[C@H]21

{"conformer": "1", "shape": "C1-O2-C3-C4 44°; C8-C10-O11-C12 -174°; C10-O11-C12-N13 -74°; O11-C12-N13-C14 109°; C8-C10-O18-C19 53°", "delta_e_kj_per_mol": 0.0}
{"conformer": "2", "shape": "C1-O2-C3-C4 43°; C8-C10-O11-C12 -172°; C10-O11-C12-N13 -76°; O11-C12-N13-C14 108°; C8-C10-O18-C19 -97°", "delta_e_kj_per_mol": 4.0}
{"conformer": "3", "shape": "C1-O2-C3-C4 -52°; C8-C10-O11-C12 174°; C10-O11-C12-N13 96°; O11-C12-N13-C14 71°; C8-C10-O18-C19 49°", "delta_e_kj_per_mol": 4.3}
{"conformer": "4", "shape": "C1-O2-C3-C4 -52°; C8-C10-O11-C12 172°; C10-O11-C12-N13 97°; O11-C12-N13-C14 -100°; C8-C10-O18-C19 51°", "delta_e_kj_per_mol": 4.8}
{"conformer": "5", "shape": "C1-O2-C3-C4 -53°; C8-C10-O11-C12 175°; C10-O11-C12-N13 -137°; O11-C12-N13-C14 63°; C8-C10-O18-C19 -44°", "delta_e_kj_per_mol": 5.4}

## CO[C@@]1(/C=C/c2ccccc2)CCC[C@H]1Sc1cnncn1

{"conformer": "1", "shape": "C1-O2-C3-C4 -74°; O2-C3-C4-C5 -17°; C4-C5-C6-C7 166°; C14-C15-S16-C17 -87°; C15-S16-C17-C18 -180°", "delta_e_kj_per_mol": 0.0}
{"conformer": "2", "shape": "C1-O2-C3-C4 -66°; O2-C3-C4-C5 123°; C4-C5-C6-C7 161°; C14-C15-S16-C17 -85°; C15-S16-C17-C18 -180°", "delta_e_kj_per_mol": 0.0}
{"conformer": "3", "shape": "C1-O2-C3-C4 -74°; O2-C3-C4-C5 -16°; C4-C5-C6-C7 -171°; C14-C15-S16-C17 -88°; C15-S16-C17-C18 -179°", "delta_e_kj_per_mol": 0.2}
{"conformer": "4", "shape": "C1-O2-C3-C4 -67°; O2-C3-C4-C5 134°; C4-C5-C6-C7 -169°; C14-C15-S16-C17 -73°; C15-S16-C17-C18 175°", "delta_e_kj_per_mol": 6.5}

## CO[C@@]1(/C=C\c2ccccc2)CCC[C@@H]1Sc1cnncn1

{"conformer": "1", "shape": "C1-O2-C3-C4 -68°; O2-C3-C4-C5 -17°; C4-C5-C6-C7 141°; C14-C15-S16-C17 155°; C15-S16-C17-C18 174°", "delta_e_kj_per_mol": 0.0}
{"conformer": "2", "shape": "C1-O2-C3-C4 -69°; O2-C3-C4-C5 135°; C4-C5-C6-C7 99°; C14-C15-S16-C17 154°; C15-S16-C17-C18 177°", "delta_e_kj_per_mol": 6.1}
{"conformer": "3", "shape": "C1-O2-C3-C4 -69°; O2-C3-C4-C5 133°; C4-C5-C6-C7 101°; C14-C15-S16-C17 154°; C15-S16-C17-C18 177°", "delta_e_kj_per_mol": 6.2}
{"conformer": "4", "shape": "C1-O2-C3-C4 49°; O2-C3-C4-C5 76°; C4-C5-C6-C7 143°; C14-C15-S16-C17 79°; C15-S16-C17-C18 -177°", "delta_e_kj_per_mol": 6.7}
{"conformer": "5", "shape": "C1-O2-C3-C4 -65°; O2-C3-C4-C5 -21°; C4-C5-C6-C7 138°; C14-C15-S16-C17 -60°; C15-S16-C17-C18 173°", "delta_e_kj_per_mol": 9.6}

## CO[C@@]1(/C=C\c2ccccc2)CCC[C@H]1Sc1cnncn1

{"conformer": "1", "shape": "C1-O2-C3-C4 -72°; O2-C3-C4-C5 -8°; C4-C5-C6-C7 -42°; C14-C15-S16-C17 -148°; C15-S16-C17-C18 -172°", "delta_e_kj_per_mol": 0.0}
{"conformer": "2", "shape": "C1-O2-C3-C4 64°; O2-C3-C4-C5 -155°; C4-C5-C6-C7 118°; C14-C15-S16-C17 -89°; C15-S16-C17-C18 -170°", "delta_e_kj_per_mol": 1.4}
{"conformer": "3", "shape": "C1-O2-C3-C4 -75°; O2-C3-C4-C5 -3°; C4-C5-C6-C7 131°; C14-C15-S16-C17 -84°; C15-S16-C17-C18 180°", "delta_e_kj_per_mol": 1.9}
{"conformer": "4", "shape": "C1-O2-C3-C4 -58°; O2-C3-C4-C5 -67°; C4-C5-C6-C7 -154°; C14-C15-S16-C17 -72°; C15-S16-C17-C18 178°", "delta_e_kj_per_mol": 3.8}
{"conformer": "5", "shape": "C1-O2-C3-C4 54°; O2-C3-C4-C5 37°; C4-C5-C6-C7 19°; C14-C15-S16-C17 -73°; C15-S16-C17-C18 177°", "delta_e_kj_per_mol": 6.5}

## CO[C@@]1(/C=C/c2ncsn2)CC[C@H](N(C)C)[C@@H](C(F)(F)F)S1

{"conformer": "1", "shape": "C1-O2-C3-C4 70°; O2-C3-C4-C5 18°; C4-C5-C6-N7 0°; C12-C13-N14-C15 58°; C13-C17-C18-F19 -173°; O2 on C3 axial; C4 on C3 equatorial; N14 on C13 axial; C18 on C17 axial", "delta_e_kj_per_mol": 0.0}
{"conformer": "2", "shape": "C1-O2-C3-C4 70°; O2-C3-C4-C5 18°; C4-C5-C6-N7 -177°; C12-C13-N14-C15 55°; C13-C17-C18-F19 -173°; O2 on C3 axial; C4 on C3 equatorial; N14 on C13 axial; C18 on C17 axial", "delta_e_kj_per_mol": 3.9}
{"conformer": "3", "shape": "C1-O2-C3-C4 60°; O2-C3-C4-C5 -144°; C4-C5-C6-N7 1°; C12-C13-N14-C15 73°; C13-C17-C18-F19 -55°", "delta_e_kj_per_mol": 4.3}
{"conformer": "4", "shape": "C1-O2-C3-C4 69°; O2-C3-C4-C5 20°; C4-C5-C6-N7 0°; C12-C13-N14-C15 153°; C13-C17-C18-F19 -62°; O2 on C3 axial; C4 on C3 equatorial; N14 on C13 axial; C18 on C17 axial", "delta_e_kj_per_mol": 6.7}
{"conformer": "5", "shape": "C1-O2-C3-C4 74°; O2-C3-C4-C5 11°; C4-C5-C6-N7 -179°; C12-C13-N14-C15 161°; C13-C17-C18-F19 -55°", "delta_e_kj_per_mol": 10.3}

## CO[C@@]1(/C=C\c2ncsn2)CC[C@@H](N(C)C)[C@@H](C(F)(F)F)S1

{"conformer": "1", "shape": "C1-O2-C3-C4 63°; O2-C3-C4-C5 31°; C4-C5-C6-N7 55°; C12-C13-N14-C15 -90°; C13-C17-C18-F19 174°; O2 on C3 axial; C4 on C3 equatorial; N14 on C13 equatorial; C18 on C17 axial", "delta_e_kj_per_mol": 0.0}
{"conformer": "2", "shape": "C1-O2-C3-C4 65°; O2-C3-C4-C5 -171°; C4-C5-C6-N7 139°; C12-C13-N14-C15 -165°; C13-C17-C18-F19 49°; O2 on C3 axial; C4 on C3 equatorial; N14 on C13 equatorial; C18 on C17 axial", "delta_e_kj_per_mol": 1.8}
{"conformer": "3", "shape": "C1-O2-C3-C4 67°; O2-C3-C4-C5 -168°; C4-C5-C6-N7 150°; C12-C13-N14-C15 72°; C13-C17-C18-F19 -47°", "delta_e_kj_per_mol": 11.8}
{"conformer": "4", "shape": "C1-O2-C3-C4 66°; O2-C3-C4-C5 -167°; C4-C5-C6-N7 145°; C12-C13-N14-C15 72°; C13-C17-C18-F19 -166°", "delta_e_kj_per_mol": 11.8}
{"conformer": "5", "shape": "C1-O2-C3-C4 61°; O2-C3-C4-C5 35°; C4-C5-C6-N7 -123°; C12-C13-N14-C15 -77°; C13-C17-C18-F19 79°; O2 on C3 equatorial; C4 on C3 axial; N14 on C13 axial; C18 on C17 equatorial", "delta_e_kj_per_mol": 14.3}